Bond strengths (computed, gas phase, 298.15 K, some bonds left out, ±0.5 kcal/mol):

CCOC1(S)CCC(Br)NC1:

bond: radicals formed; bond dissociation enthalpy (kcal/mol)
C-Br: CCOC1(S)CC[CH]NC1 + [Br]; 70.4
C-S: CCO[C]1CCC(Br)NC1 + [SH]; 73.2
C-O: [CH2]C + [O]C1(S)CCC(Br)NC1; 82.6
C-O: CC[O] + S[C]1CCC(Br)NC1; 83.4
S-H: CCOC1([S])CCC(Br)NC1 + [H]; 87.8
C-C: [CH3] + [CH2]OC1(S)CCC(Br)NC1; 88.2
C-H: CCOC1(S)[CH]NC(Br)CC1 + [H]; 93.2
C-H: C[CH]OC1(S)CCC(Br)NC1 + [H]; 96.0
C-H: CCOC1(S)CC[C](Br)NC1 + [H]; 98.0
C-H: CCOC1(S)[CH]CC(Br)NC1 + [H]; 99.6
N-H: CCOC1(S)CCC(Br)[N]C1 + [H]; 100.1
C-H: [CH2]COC1(S)CCC(Br)NC1 + [H]; 102.0

C=CCCSCC1CCC1:

C-C: [CH2]C=C + [CH2]SCC1CCC1; 67.0
C-S: C=CCC[S] + [CH2]C1CCC1; 73.1
C-S: [CH2]CC=C + [S]CC1CCC1; 73.7
C-C: [CH2]SCCC=C + [CH]1CCC1; 83.2
C-H: C=C[CH]CSCC1CCC1 + [H]; 85.1
C-H: C=CCCS[CH]C1CCC1 + [H]; 92.3
C-H: C=CC[CH]SCC1CCC1 + [H]; 92.5
C-H: C=CCCSC[C]1CCC1 + [H]; 96.5
C-C: [CH]=C + [CH2]CSCC1CCC1; 99.4
C-H: C=CCCSCC1C[CH]C1 + [H]; 100.2
C-H: C=CCCSCC1[CH]CC1 + [H]; 101.1
C-H: C=[C]CCSCC1CCC1 + [H]; 107.9
C-H: [CH]=CCCSCC1CCC1 + [H]; 111.1

CCc1cc(C=O)[nH]n1:

C-C: [CH3] + [CH2]c1cc(C=O)[nH]n1; 80.0
C-H: C[CH]c1cc(C=O)[nH]n1 + [H]; 89.2
C-H: CCc1cc([C]=O)[nH]n1 + [H]; 92.1
C-H: [CH2]Cc1cc(C=O)[nH]n1 + [H]; 101.6
C-C: CCc1c[c][nH]n1 + [CH]=O; 106.3
N-H: CCC1=N[N]C(C=O)=C1 + [H]; 107.4
C-C: [CH2]C + O=Cc1c[c]n[nH]1; 109.0
C-H: CCc1[c]c(C=O)[nH]n1 + [H]; 120.5

O=C(O)CC1CC=CC(=O)C1:

C-H: O=C(O)CC1[CH]C=CC(=O)C1 + [H]; 83.6
C-C: [CH2]C(=O)O + O=C1C=CC[CH]C1; 85.0
C-C: O=[C]O + [CH2]C1CC=CC(=O)C1; 93.3
C-H: O=C1[CH]C(CC(=O)O)CC=C1 + [H]; 94.2
C-H: O=C(O)[CH]C1CC=CC(=O)C1 + [H]; 94.9
C-H: O=C(O)C[C]1CC=CC(=O)C1 + [H]; 96.8
C-H: O=C(O)CC1C[C]=CC(=O)C1 + [H]; 108.6
C-O: O=[C]CC1CC=CC(=O)C1 + [OH]; 109.7
O-H: [O]C(=O)CC1CC=CC(=O)C1 + [H]; 110.2
C-H: O=C(O)CC1CC=[C]C(=O)C1 + [H]; 113.2

CSN1CCCCC1:

C-S: [CH3] + [S]N1CCCCC1; 57.7
N-S: C[S] + C1CC[N]CC1; 62.3
C-H: CSN1[CH]CCCC1 + [H]; 92.9
C-H: [CH2]SN1CCCCC1 + [H]; 94.0
C-H: CSN1CC[CH]CC1 + [H]; 99.4
C-H: CSN1C[CH]CCC1 + [H]; 100.4

CSc1cccc(NC(=O)CNC(C)=O)c1:

C-S: [CH3] + CC(=O)NCC(=O)Nc1cccc([S])c1; 67.9
C-C: CSc1cccc(N[C]=O)c1 + [CH2]NC(C)=O; 83.9
C-H: CSc1cccc(NC(=O)[CH]NC(C)=O)c1 + [H]; 86.2
C-S: C[S] + CC(=O)NCC(=O)Nc1c[c]ccc1; 86.9
C-N: CSc1cccc([NH])c1 + CC(=O)NC[C]=O; 87.9
C-C: CSc1cccc(NC(=O)CN[C]=O)c1 + [CH3]; 91.3
C-H: [CH2]Sc1cccc(NC(=O)CNC(C)=O)c1 + [H]; 94.3
C-N: [CH2]C(=O)Nc1cccc(SC)c1 + CC([NH])=O; 94.4
N-H: CSc1cccc([N]C(=O)CNC(C)=O)c1 + [H]; 95.6
C-N: CSc1cccc(NC(=O)C[NH])c1 + C[C]=O; 96.2
C-H: [CH2]C(=O)NCC(=O)Nc1cccc(SC)c1 + [H]; 98.5
N-H: CSc1cccc(NC(=O)C[N]C(C)=O)c1 + [H]; 108.7
C-H: CSc1[c]c(NC(=O)CNC(C)=O)ccc1 + [H]; 112.1
C-H: CSc1c[c]cc(NC(=O)CNC(C)=O)c1 + [H]; 112.6
C-N: CSc1c[c]ccc1 + CC(=O)NCC([NH])=O; 113.4
C-H: CSc1[c]ccc(NC(=O)CNC(C)=O)c1 + [H]; 113.9
C-H: CSc1cc[c]c(NC(=O)CNC(C)=O)c1 + [H]; 114.4

COc1cccc(CCC(N)=O)c1:

C-O: [CH3] + NC(=O)CCc1cccc([O])c1; 65.0
C-C: [CH2]c1cccc(OC)c1 + [CH2]C(N)=O; 75.6
C-H: COc1cccc([CH]CC(N)=O)c1 + [H]; 87.9
C-C: [CH2]Cc1cccc(OC)c1 + N[C]=O; 89.1
C-H: COc1cccc(C[CH]C(N)=O)c1 + [H]; 94.5
C-H: [CH2]Oc1cccc(CCC(N)=O)c1 + [H]; 97.7
C-N: COc1cccc(CC[C]=O)c1 + [NH2]; 99.5
C-O: C[O] + NC(=O)CCc1c[c]ccc1; 102.3
C-C: COc1c[c]ccc1 + [CH2]CC(N)=O; 104.1
C-H: COc1c[c]cc(CCC(N)=O)c1 + [H]; 112.4
N-H: COc1cccc(CCC([NH])=O)c1 + [H]; 113.0
C-H: COc1[c]c(CCC(N)=O)ccc1 + [H]; 113.1
C-H: COc1cc[c]c(CCC(N)=O)c1 + [H]; 113.4
C-H: COc1[c]ccc(CCC(N)=O)c1 + [H]; 113.4

COCOS(=O)(=O)c1ccccc1:

O-S: COC[O] + O=[S](=O)c1ccccc1; 79.0
C-O: [CH3] + [O]COS(=O)(=O)c1ccccc1; 84.7
C-S: COCO[S](=O)=O + [c]1ccccc1; 89.3
C-O: [CH2]OC + [O]S(=O)(=O)c1ccccc1; 91.1
C-O: C[O] + [CH2]OS(=O)(=O)c1ccccc1; 92.2
C-H: CO[CH]OS(=O)(=O)c1ccccc1 + [H]; 99.3
C-H: [CH2]OCOS(=O)(=O)c1ccccc1 + [H]; 100.4
C-H: COCOS(=O)(=O)c1cc[c]cc1 + [H]; 113.0
C-H: COCOS(=O)(=O)c1c[c]ccc1 + [H]; 113.3
C-H: COCOS(=O)(=O)c1[c]cccc1 + [H]; 114.9